Computed reaction energies (isolated molecules, 298.15 K, machine-learned potential, ±3 kJ/mol)

reaction: ΔH (kJ/mol) | ΔG (kJ/mol) | log10 K
C#Cc1cccc(CCCN)c1 + ClCl ⇌ C#Cc1cc(Cl)cc(CCCN)c1 + Cl: -123 | -121 | 21.1
C#Cc1cccc(CCN)c1 + ClCl ⇌ C#Cc1cccc(C(Cl)CN)c1 + Cl: -126 | -123 | 21.5
C#Cc1cccc(CCS(C)(=O)=O)c1 + ClCl ⇌ C#Cc1ccc(Cl)c(CCS(C)(=O)=O)c1 + Cl: -124 | -122 | 21.3
C#Cc1cccc(CCSC)c1 + C ⇌ C#C + CSCCc1cccc(C)c1: 34 | 31 | -5.4
C#Cc1cccc(CC[N+](=O)[O-])c1 + ClCl ⇌ C#Cc1cccc(CC(Cl)[N+](=O)[O-])c1 + Cl: -106 | -104 | 18.1
C#Cc1cccc(CCc2ccccc2)c1 + C ⇌ C#Cc1cccc(C)c1 + CCc1ccccc1: 17 | 0 | -0.1
C=CCCc1cccc(C(=O)O)c1 + Br ⇌ CC(Br)CCc1cccc(C(=O)O)c1: -88 | -38 | 6.6
C=CCCc1cccc(C(=O)OC)c1 + Cl ⇌ COC(=O)c1cccc(CCC(C)Cl)c1: -79 | -30 | 5.3